**Effects of one substituent (computed, isolated molecules, 298.15 K, ±0.5 kcal/mol)**

Bond dissociation enthalpy:

| substituent | molecule | product | bond dissociation enthalpy (kcal/mol) |
| --- | --- | --- | --- |
| carbamoyl | NC(=O)N1CCN(F)CC1 | NC(=O)N1[CH]CN(F)CC1 + [H] | 93.5 |
| nitro | O=[N+]([O-])N1CCN(F)CC1 | O=[N+]([O-])N1[CH]CN(F)CC1 + [H] | 94.6 |
| formyl | O=CN1CCN(F)CC1 | O=CN1[CH]CN(F)CC1 + [H] | 95.1 |
| acetoxy | CC(=O)ON1CCN(F)CC1 | CC(=O)ON1[CH]CN(F)CC1 + [H] | 96.4 |
| hydroxy | ON1CCN(F)CC1 | ON1[CH]CN(F)CC1 + [H] | 96.5 |

| substituent | molecule | product | bond dissociation enthalpy (kcal/mol) |
| --- | --- | --- | --- |
| methyl | CCCC(C)C#N | CCC[CH]C#N + [CH3] | 82.4 |
| methoxy | COCCC(C)C#N | COCC[CH]C#N + [CH3] | 83.0 |
| ethynyl | C#CCCC(C)C#N | C#CCC[CH]C#N + [CH3] | 83.0 |
| phenyl | CC(C#N)CCc1ccccc1 | [CH3] + N#C[CH]CCc1ccccc1 | 83.1 |
| bromo | CC(C#N)CCBr | [CH3] + N#C[CH]CCBr | 83.6 |

Proton affinity:

| substituent | molecule | product | proton affinity (kcal/mol) |
| --- | --- | --- | --- |
| fluoro | N#CCSC(=O)CF | N#CCSC(=[OH+])CF | 183.5 |
| H | CC(=O)SCC#N | CC(=[OH+])SCC#N | 188.4 |
| fluoromethyl | N#CCSC(=O)CCF | N#CCSC(=[OH+])CCF | 191.7 |
| trimethylsilyl | C[Si](C)(C)CC(=O)SCC#N | C[Si](C)(C)CC(=[OH+])SCC#N | 198.0 |
| carboxymethyl | N#CCSC(=O)CCC(=O)O | N#CCSC(=[OH+])CCC(=O)O | 203.7 |